Conformers (calculated, gas phase, atoms numbered as in the SMILES, hydrogens last, machine-learned potential, ±0.1 kcal/mol)

O=S(=O)(C#Cc1c[nH]nn1)c1cccc(/C=N/O)c1:

conformer,shape,relative energy (kcal/mol)
1,O1-S2-C11-C12 162°; C14-C15-C16-N17 1°; C16-N17-O18-H26 -180°,0.00
2,O1-S2-C11-C12 153°; C14-C15-C16-N17 -1°; C16-N17-O18-H26 180°,0.02
3,O1-S2-C11-C12 -20°; C14-C15-C16-N17 3°; C16-N17-O18-H26 -180°,0.06
4,O1-S2-C11-C12 158°; C14-C15-C16-N17 0°; C16-N17-O18-H26 -180°,0.09
5,O1-S2-C11-C12 -156°; C14-C15-C16-N17 180°; C16-N17-O18-H26 180°,0.43

O=S(=O)(/C(=C/c1ccns1)c1ccccc1)c1nccnn1:

conformer,shape,relative energy (kcal/mol)
1,O1-S2-C4-C5 -5°; C4-C5-C6-C7 -179°; S2-C4-C11-C12 73°; O1-S2-C17-N18 91°,0.00
2,O1-S2-C4-C5 4°; C4-C5-C6-C7 -13°; S2-C4-C11-C12 113°; O1-S2-C17-N18 -94°,1.15
3,O1-S2-C4-C5 -124°; C4-C5-C6-C7 -15°; S2-C4-C11-C12 116°; O1-S2-C17-N18 -164°,2.12

O=S(=O)(/C(=C/c1cn[nH]n1)c1ccc(Br)o1)c1ccnnc1:

conformer,shape,relative energy (kcal/mol)
1,O1-S2-C4-C5 -2°; C4-C5-C6-C7 8°; S2-C4-C11-C12 52°; O1-S2-C17-C18 -23°,0.00
2,O1-S2-C4-C5 -1°; C4-C5-C6-C7 8°; S2-C4-C11-C12 52°; O1-S2-C17-C18 152°,0.02
3,O1-S2-C4-C5 -1°; C4-C5-C6-C7 9°; S2-C4-C11-C12 49°; O1-S2-C17-C18 147°,0.04

O=S(=O)(/C(=C\c1cn[nH]n1)c1ccc(Br)o1)c1ccnnc1:

conformer,shape,relative energy (kcal/mol)
1,O1-S2-C4-C5 144°; C4-C5-C6-C7 -8°; S2-C4-C11-C12 29°; O1-S2-C17-C18 13°,0.00
2,O1-S2-C4-C5 170°; C4-C5-C6-C7 32°; S2-C4-C11-C12 -3°; O1-S2-C17-C18 121°,0.30
3,O1-S2-C4-C5 -143°; C4-C5-C6-C7 125°; S2-C4-C11-C12 -21°; O1-S2-C17-C18 170°,1.24
4,O1-S2-C4-C5 -161°; C4-C5-C6-C7 152°; S2-C4-C11-C12 -14°; O1-S2-C17-C18 -49°,1.60

O=S(=O)([C@@]12CCCC[C@@H]1COCC2)[C@@]12CCCC[C@H]1CCS2:

conformer,shape,relative energy (kcal/mol)
1,O1-S2-C4-C5 -56°; O1-S2-C14-C15 66°; S2 on C4 axial; C13 on C4 equatorial; C10 on C9 axial; S2 on C4 equatorial; C5 on C4 axial; C8 on C9 equatorial; S2 on C14 axial; S22 on C14 equatorial; C20 on C19 equatorial,0.00
2,O1-S2-C4-C5 42°; O1-S2-C14-C15 169°,0.78
3,O1-S2-C4-C5 -72°; O1-S2-C14-C15 168°,1.64
4,O1-S2-C4-C5 54°; O1-S2-C14-C15 173°,1.74
5,O1-S2-C4-C5 -44°; O1-S2-C14-C15 -135°,2.78

O=S(=O)([C@@]12CCCC[C@H]1COCC2)[C@@]12CCCC[C@H]1CCS2:

conformer,shape,relative energy (kcal/mol)
1,O1-S2-C4-C5 165°; O1-S2-C14-C15 -63°,0.00
2,O1-S2-C4-C5 -73°; O1-S2-C14-C15 -45°,1.43
3,O1-S2-C4-C5 -14°; O1-S2-C14-C15 -171°,1.63
4,O1-S2-C4-C5 57°; O1-S2-C14-C15 -174°,3.67
5,O1-S2-C4-C5 -44°; O1-S2-C14-C15 -55°,4.05